**Conformers (calculated, gas phase, atoms numbered as in the SMILES, hydrogens last, ±0.1 kcal/mol)**

O=C(O)CC(=O)/C=C\[C@H](O)C(F)(F)F:

conformer	shape	ΔE (kcal/mol)
1	O1-C2-O3-H15 1°; O1-C2-C4-C5 -3°; C2-C4-C5-O6 -119°; C4-C5-C7-C8 -169°; C7-C8-C9-O10 -70°; hydrogen bond O10-H···O6 1.95 Å	0.00
2	O1-C2-O3-H15 177°; O1-C2-C4-C5 -169°; C2-C4-C5-O6 -12°; C4-C5-C7-C8 -166°; C7-C8-C9-O10 -72°; hydrogen bond O3-H···O6 1.76 Å; hydrogen bond O10-H···O6 2.03 Å	1.11
3	O1-C2-O3-H15 0°; O1-C2-C4-C5 8°; C2-C4-C5-O6 114°; C4-C5-C7-C8 177°; C7-C8-C9-O10 -146°	1.48
4	O1-C2-O3-H15 -177°; O1-C2-C4-C5 170°; C2-C4-C5-O6 10°; C4-C5-C7-C8 175°; C7-C8-C9-O10 -147°; hydrogen bond O3-H···O6 1.74 Å	1.55
5	O1-C2-O3-H15 0°; O1-C2-C4-C5 -13°; C2-C4-C5-O6 -115°; C4-C5-C7-C8 165°; C7-C8-C9-O10 -143°	1.58

CS[C@H]1CC[C@H]2NCCC[C@@]2(S(C)(=O)=O)CC1:

conformer	shape	ΔE (kcal/mol)
1	C1-S2-C3-C4 178°; C10-C11-S12-C13 46°; C5 on C6 axial; S12 on C11 axial; C16 on C11 equatorial; hydrogen bond N7-H···O14 2.16 Å	0.00
2	C1-S2-C3-C4 74°; C10-C11-S12-C13 45°; C5 on C6 axial; S12 on C11 axial; C16 on C11 equatorial; hydrogen bond N7-H···O14 2.16 Å	0.09
3	C1-S2-C3-C4 179°; C10-C11-S12-C13 -60°; C5 on C6 axial; S12 on C11 axial; C16 on C11 equatorial	0.64
4	C1-S2-C3-C4 67°; C10-C11-S12-C13 48°; C5 on C6 equatorial; S12 on C11 equatorial; C16 on C11 axial	2.10
5	C1-S2-C3-C4 72°; C10-C11-S12-C13 -63°; C5 on C6 axial; S12 on C11 axial; C16 on C11 equatorial	2.58